Reaction energies (computed, gas phase, 298.15 K, ±1 kcal/mol)

reaction: reaction enthalpy (kcal/mol)
Brc1cccc2cc(Cc3ccccc3)[nH]c12 + ClCl (chlorine) ⇌ Clc1cccc(Cc2cc3cccc(Br)c3[nH]2)c1 + Cl (hydrogen chloride): -29.3
Brc1cccc2cc(Cc3ccccc3)[nH]c12 + C (methane) ⇌ Cc1cc2cccc(Br)c2[nH]1 + Cc1ccccc1 (toluene): 3.0
Brc1cccc2cc(Cc3ccccc3)[nH]c12 + O[N+](=O)[O-] (nitric acid) ⇌ O=[N+]([O-])c1ccc(Br)c2[nH]c(Cc3ccccc3)cc12 + O (water): -31.2
Brc1cccc2cc(Cc3ccccc3)[nH]c12 + O[N+](=O)[O-] (nitric acid) ⇌ O=[N+]([O-])c1ccc(Cc2cc3cccc(Br)c3[nH]2)cc1 + O (water): -30.2